Calculated enthalpies of homolysis (gas phase, 298.15 K, machine-learned potential, ±0.5 kcal/mol):

**C#CC1CCCC1CO**

| bond | radicals formed | enthalpy of homolysis (kcal/mol) |
| --- | --- | --- |
| C-H | C#C[C]1CCCC1CO + [H] | 84.6 |
| C-C | C#CC1[CH]CCC1 + [CH2]O | 85.9 |
| C-H | C#CC1CCCC1[CH]O + [H] | 94.3 |
| C-O | C#CC1CCCC1[CH2] + [OH] | 95.1 |
| C-H | C#CC1CCC[C]1CO + [H] | 96.0 |
| C-H | C#CC1CC[CH]C1CO + [H] | 97.3 |
| C-H | C#CC1C[CH]CC1CO + [H] | 97.4 |
| C-H | C#CC1[CH]CCC1CO + [H] | 98.6 |
| O-H | C#CC1CCCC1C[O] + [H] | 105.2 |
| C-C | [C]#C + OCC1[CH]CCC1 | 123.3 |
| C-H | [C]#CC1CCCC1CO + [H] | 132.8 |

**C=CC1CCCC1Br**

| bond | radicals formed | enthalpy of homolysis (kcal/mol) |
| --- | --- | --- |
| C-Br | C=CC1[CH]CCC1 + [Br] | 69.2 |
| C-H | C=C[C]1CCCC1Br + [H] | 79.8 |
| C-H | C=CC1CC[CH]C1Br + [H] | 94.0 |
| C-C | [CH]=C + BrC1[CH]CCC1 | 94.2 |
| C-H | C=CC1CCC[C]1Br + [H] | 96.9 |
| C-H | C=CC1C[CH]CC1Br + [H] | 97.1 |
| C-H | C=CC1[CH]CCC1Br + [H] | 97.3 |
| C-H | C=[C]C1CCCC1Br + [H] | 108.1 |
| C-H | [CH]=CC1CCCC1Br + [H] | 111.1 |

**C=CC1CCCC1C#N**

| bond | radicals formed | enthalpy of homolysis (kcal/mol) |
| --- | --- | --- |
| C-H | C=C[C]1CCCC1C#N + [H] | 82.3 |
| C-H | C=CC1CCC[C]1C#N + [H] | 88.4 |
| C-H | C=CC1C[CH]CC1C#N + [H] | 96.8 |
| C-H | C=CC1[CH]CCC1C#N + [H] | 97.3 |
| C-H | C=CC1CC[CH]C1C#N + [H] | 97.9 |
| C-C | [CH]=C + N#CC1[CH]CCC1 | 98.4 |
| C-H | C=[C]C1CCCC1C#N + [H] | 108.5 |
| C-H | [CH]=CC1CCCC1C#N + [H] | 111.2 |
| C-C | C=CC1[CH]CCC1 + [C]#N | 118.0 |

**C=CC1CCCC1C=C**

| bond | radicals formed | enthalpy of homolysis (kcal/mol) |
| --- | --- | --- |
| C-H | C=C[C]1CCCC1C=C + [H] | 82.4 |
| C-H | C=CC1C[CH]CC1C=C + [H] | 96.3 |
| C-H | C=CC1[CH]CCC1C=C + [H] | 97.0 |
| C-C | [CH]=C + C=CC1[CH]CCC1 | 97.8 |
| C-H | C=[C]C1CCCC1C=C + [H] | 108.0 |
| C-H | [CH]=CC1CCCC1C=C + [H] | 111.2 |

**C=CC1CCCC1CN**

| bond | radicals formed | enthalpy of homolysis (kcal/mol) |
| --- | --- | --- |
| C-C | C=CC1[CH]CCC1 + [CH2]N | 79.6 |
| C-H | C=C[C]1CCCC1CN + [H] | 81.5 |
| C-N | [CH2]C1CCCC1C=C + [NH2] | 85.7 |
| C-H | C=CC1CCCC1[CH]N + [H] | 91.6 |
| C-H | C=CC1C[CH]CC1CN + [H] | 96.3 |
| C-H | C=CC1CCC[C]1CN + [H] | 96.4 |
| C-H | C=CC1CC[CH]C1CN + [H] | 96.7 |
| C-H | C=CC1[CH]CCC1CN + [H] | 96.7 |
| C-C | [CH]=C + NCC1[CH]CCC1 | 98.1 |
| N-H | C=CC1CCCC1C[NH] + [H] | 99.5 |
| C-H | C=[C]C1CCCC1CN + [H] | 108.0 |
| C-H | [CH]=CC1CCCC1CN + [H] | 111.2 |

**C=CC1CCCC1CO**

| bond | radicals formed | enthalpy of homolysis (kcal/mol) |
| --- | --- | --- |
| C-H | C=C[C]1CCCC1CO + [H] | 82.1 |
| C-C | C=CC1[CH]CCC1 + [CH2]O | 84.6 |
| C-O | [CH2]C1CCCC1C=C + [OH] | 95.0 |
| C-H | C=CC1CCCC1[CH]O + [H] | 95.2 |
| C-H | C=CC1CC[CH]C1CO + [H] | 96.6 |
| C-H | C=CC1CCC[C]1CO + [H] | 96.6 |
| C-H | C=CC1C[CH]CC1CO + [H] | 97.2 |
| C-H | C=CC1[CH]CCC1CO + [H] | 97.6 |
| C-C | [CH]=C + OCC1[CH]CCC1 | 98.7 |
| O-H | C=CC1CCCC1C[O] + [H] | 105.3 |
| C-H | C=[C]C1CCCC1CO + [H] | 108.6 |
| C-H | [CH]=CC1CCCC1CO + [H] | 111.1 |

**C=CC1CCCC1O**

| bond | radicals formed | enthalpy of homolysis (kcal/mol) |
| --- | --- | --- |
| C-H | C=C[C]1CCCC1O + [H] | 83.2 |
| C-H | C=CC1CCC[C]1O + [H] | 92.9 |
| C-O | C=CC1[CH]CCC1 + [OH] | 93.9 |
| C-H | C=CC1C[CH]CC1O + [H] | 96.4 |
| C-H | C=CC1[CH]CCC1O + [H] | 96.9 |
| C-H | C=CC1CC[CH]C1O + [H] | 97.7 |
| C-C | [CH]=C + OC1[CH]CCC1 | 98.6 |
| O-H | C=CC1CCCC1[O] + [H] | 105.3 |
| C-H | C=[C]C1CCCC1O + [H] | 107.2 |
| C-H | [CH]=CC1CCCC1O + [H] | 111.5 |

**C=CC1CCCC1OC**

| bond | radicals formed | enthalpy of homolysis (kcal/mol) |
| --- | --- | --- |
| C-O | C=CC1CCCC1[O] + [CH3] | 82.7 |
| C-H | C=C[C]1CCCC1OC + [H] | 83.4 |
| C-O | C=CC1[CH]CCC1 + C[O] | 84.1 |
| C-H | C=CC1CCC[C]1OC + [H] | 94.4 |
| C-H | [CH2]OC1CCCC1C=C + [H] | 95.5 |
| C-H | C=CC1C[CH]CC1OC + [H] | 96.9 |
| C-H | C=CC1CC[CH]C1OC + [H] | 97.5 |
| C-H | C=CC1[CH]CCC1OC + [H] | 97.5 |
| C-C | [CH]=C + COC1[CH]CCC1 | 98.5 |
| C-H | C=[C]C1CCCC1OC + [H] | 107.7 |
| C-H | [CH]=CC1CCCC1OC + [H] | 111.2 |